Reaction thermochemistry (computed, gas phase, 298.15 K, ±0.4 to 0.9 kcal/mol)

reaction	ΔH (kcal/mol)	ΔG (kcal/mol)
FC(F)(F)C1=CCC1 + ClCl (chlorine) -> FC(F)(F)C1=CC(Cl)C1 + Cl (hydrogen chloride)	-29.0	-28.6
FC(F)(F)C1=CCC1 + C (methane) -> CC1=CCC1 + FC(F)F (fluoroform)	4.7	3.2
FC(F)(F)OC1=CC(S)C1 + ClCl (chlorine) -> FC(F)(F)OC1=CC(S)C1Cl + Cl (hydrogen chloride)	-28.6	-28.1
FC(F)(F)OC1=CC(S)C1 + O (water) -> OC1C(S)CC1OC(F)(F)F	-15.8	-4.2
FC(F)(F)OC1=CCC1 + O (water) -> OC1(OC(F)(F)F)CCC1	-20.5	-8.5
FC(F)(F)OC1=CCC1 + Br (hydrogen bromide) -> FC(F)(F)OC1(Br)CCC1	-18.4	-6.8
FC(F)(F)OC1C=CC1 + [H][H] (hydrogen) -> FC(F)(F)OC1CCC1 (trifluoromethoxycyclobutane)	-34.4	-25.5
FC(F)(F)OC1C=CC1 + Cl (hydrogen chloride) -> FC(F)(F)OC1CCC1Cl	-20.7	-9.8
FC(F)C1=CC(OC(F)(F)F)C1 + O (water) -> OC1C(OC(F)(F)F)CC1C(F)F	-19.7	-7.7
FC(F)C1=CC(OC(F)(F)F)C1 + Cl (hydrogen chloride) -> FC(F)C1(Cl)CC(OC(F)(F)F)C1	-21.6	-9.9
FC(F)C1=CC(c2ccc(Cl)cc2)C1 + ClCl (chlorine) -> FC(F)C1=CC(c2ccc(Cl)cc2Cl)C1 + Cl (hydrogen chloride)	-29.0	-28.2
FC(F)C1=CC(c2ccc(Cl)cc2)C1 + ClCl (chlorine) -> FC(F)C1=CC(c2ccc(Cl)c(Cl)c2)C1 + Cl (hydrogen chloride)	-27.2	-26.5
FC(F)C1C=C(c2ccccc2)C1 + C (methane) -> CC1C=C(c2ccccc2)C1 + FCF	9.4	7.6
FC(F)C1C=C(c2ccccc2)C1 + ClCl (chlorine) -> FC(F)C1C=C(c2cccc(Cl)c2)C1 + Cl (hydrogen chloride)	-29.2	-28.6
FC(F)C1C=CC1 + [H][H] (hydrogen) -> FC(F)C1CCC1 (difluoromethylcyclobutane)	-32.5	-23.6
FC(F)C1C=CC1 + BrBr (bromine) -> FC(F)C1CC(Br)C1Br	-33.6	-22.4
FC1=CCC1 + [H][H] (hydrogen) -> FC1CCC1 (fluorocyclobutane)	-32.7	-23.9
FC1=CCC1 + ClCl (chlorine) -> FC1=CCC1Cl + Cl (hydrogen chloride)	-28.7	-28.3
FC1C=CC1 + BrBr (bromine) -> FC1CC(Br)C1Br	-33.6	-22.5
FC1C=CC1 + Cl (hydrogen chloride) -> FC1CC(Cl)C1	-20.7	-9.9
FCC1=CC(c2ccc(Cl)cc2)C1 + Br (hydrogen bromide) -> FCC1(Br)CC(c2ccc(Cl)cc2)C1	-22.8	-11.0
FCC1=CC(c2ccc(Cl)cc2)C1 + O[N+](=O)[O-] (nitric acid) -> O=[N+]([O-])c1cc(Cl)ccc1C1C=C(CF)C1 + O (water)	-27.0	-25.2
FCC1C=CC1 + ClCl (chlorine) -> FC(Cl)C1C=CC1 + Cl (hydrogen chloride)	-32.1	-31.5
FCC1C=CC1 + BrBr (bromine) -> FCC1CC(Br)C1Br	-35.2	-24.0